# Isomers of C3H8O2S2 (calculated, isolated molecules, 298.15 K, ±0.17 kcal/mol)

| isomer | enthalpy above the lowest of these (kcal/mol) |
| --- | --- |
| C[S@@](=O)C[S@](C)=O | 0.0 |
| C[S@](=O)C[S@](C)=O | 0.3 |